Deprotonation enthalpies (calculated, isolated molecules, 298.15 K, machine-learned potential, ±0.6 kcal/mol)

C#CCC(NC(C)=O)C(=O)NCC=C

ion formed: atom, deprotonation enthalpy (kcal/mol)
C#CCC([N-]C(C)=O)C(=O)NCC=C: N, 343.2
C#CCC(NC(C)=O)C(=O)[N-]CC=C: N, 348.2
C#CC[C-](NC(C)=O)C(=O)NCC=C: C, 359.5
[C-]#CCC(NC(C)=O)C(=O)NCC=C: C, 359.5
C#CCC(NC([CH2-])=O)C(=O)NCC=C: C, 361.5

C#CCC(O)C(=O)NCOC

C#CCC(O)C(=O)[N-]COC: N, 344.7
C#CCC([O-])C(=O)NCOC: O, 352.9
[C-]#CCC(O)C(=O)NCOC: C, 362.5
C#CC[C-](O)C(=O)NCOC: C, 369.4

C#CCNC(=O)C(CC)C1CC1

C#CC[N-]C(=O)C(CC)C1CC1: N, 351.8
[C-]#CCNC(=O)C(CC)C1CC1: C, 369.4
C#CCNC(=O)[C-](CC)C1CC1: C, 369.8

C#CCNC(=O)C(CCc1ccccc1)C(N)=O

C#CC[N-]C(=O)C(CCc1ccccc1)C(N)=O: N, 341.0
C#CCNC(=O)[C-](CCc1ccccc1)C(N)=O: C, 342.4
C#CCNC(=O)C(CCc1ccccc1)C([NH-])=O: N, 342.8
[C-]#CCNC(=O)C(CCc1ccccc1)C(N)=O: C, 362.9